A relaxed molecule: calculated positions (Å); atoms in the order of the SMILES, hydrogens last

# C=C[C@H](S/C=C\CN)C(F)(F)F

atom x y z
C1 1.10 -2.57 1.62
C2 0.75 -1.36 2.04
C3 -0.45 -0.63 1.52
S4 0.02 0.88 0.61
C5 0.78 0.11 -0.78
C6 0.80 0.65 -2.00
C7 0.15 1.93 -2.40
N8 -0.47 1.76 -3.72
C9 -1.37 -0.23 2.66
F10 -0.78 0.61 3.51
F11 -2.48 0.37 2.21
F12 -1.76 -1.30 3.35
H13 0.49 -3.11 0.91
H14 1.98 -3.06 2.00
H15 1.36 -0.81 2.75
H16 -1.04 -1.28 0.86
H17 1.30 -0.82 -0.56
H18 1.35 0.13 -2.77
H19 0.91 2.71 -2.50
H20 -0.54 2.25 -1.62
H21 -0.84 2.65 -4.04
H22 -1.26 1.13 -3.65